Conformers of CC(=O)[C@@H]1CCC[C@H]2NCC[C@H]2C1 (computed, isolated molecules, atoms numbered as in the SMILES, hydrogens last, machine-learned potential, ±0.4 kJ/mol)

conformer: shape; energy above the lowest (kJ/mol)
1: C1-C2-C4-C5 -176°; 0.0
2: C1-C2-C4-C5 -149°; 4.0
3: C1-C2-C4-C5 -37°; 5.7
4: C1-C2-C4-C5 -152°; 6.2